# Isomers, calculated (gas phase, 298.15 K, from a machine-learned potential, ±0.3 kcal/mol)

## C6H7NO2

isomer: ΔH relative to the lowest isomer listed (kcal/mol)
- O=C(O)N1C=CC=CC1: 0.0
- COc1ccnc(O)c1: 1.5
- CC(=O)CCC(=O)C#N: 11.6
- O=c1ccn(CO)cc1: 11.7
- CC(C)C(=O)C(=O)C#N: 20.8
- C=C[C@H](O)O/C=C\C#N: 37.0
- C#C[C@H]1O[C@H]1NC(C)=O: 55.4
- C#C[C@H]1CN1C(=O)OC: 62.3

## C10H15NO

- C=CC(C=C)N/C=C\CC(C)=O: 0.0
- C=CC(C=C)N/C=C/CC(C)=O: 2.8

## C15H19NO2

- CC(C)(C)/C(=C/c1ccc([N+](=O)[O-])cc1)C1CC1: 0.0
- CC(C)(C)/C(=C\c1ccc([N+](=O)[O-])cc1)C1CC1: 3.3

## C9H15F3O2

- COC[C@@H]1CC[C@@H](OC(F)(F)F)CC1: 0.0
- COC[C@@H]1CC[C@H](OC(F)(F)F)CC1: 0.8